## Bonds broken and formed (calculated, isolated molecules, 298.15 K, bond dissociation enthalpies in kJ/mol, ±2 kJ/mol)

CC(=O)NCC(O)O + CCl (chloromethane) → CCNC(C)=O + OC(O)Cl: ΔH 5.0 kJ/mol
  broken: C-C in CC(=O)NCC(O)O 367.5, C-Cl in CCl (chloromethane) 349.7
  formed: C-C in CCNC(C)=O 349.8, C-Cl in OC(O)Cl 362.4

N#CCBC1CO1 + Br (hydrogen bromide) → BrC1CO1 (bromooxirane) + BCC#N: ΔH 71.7 kJ/mol
  broken: C-B in N#CCBC1CO1 461.1, Br-H in Br (hydrogen bromide) 364.7
  formed: C-Br in BrC1CO1 (bromooxirane) 310.6, B-H in BCC#N 443.5

O=C(O)Cn1cccc1 + ClCl (chlorine) → Cln1cccc1 + O=C(O)CCl: ΔH 28.5 kJ/mol
  broken: N-C in O=C(O)Cn1cccc1 305.5, Cl-Cl in ClCl (chlorine) 242.0
  formed: N-Cl in Cln1cccc1 201.5, C-Cl in O=C(O)CCl 317.5

C=CN1CCC(O)CC1 + BrBr (bromine) → OC1CCN(Br)CC1 + C=CBr: ΔH 60.6 kJ/mol
  broken: N-C in C=CN1CCC(O)CC1 405.8, Br-Br in BrBr (bromine) 192.5
  formed: N-Br in OC1CCN(Br)CC1 203.8, C-Br in C=CBr 333.9

CSc1cc(Cl)on1 + C (methane) → CCl (chloromethane) + CSc1ccon1: ΔH 8.4 kJ/mol
  broken: Cl-C in CSc1cc(Cl)on1 415.1, C-H in C (methane) 438.0
  formed: Cl-C in CCl (chloromethane) 349.7, C-H in CSc1ccon1 495.0